Bonds broken and formed (calculated, isolated molecules, 298.15 K, bond dissociation enthalpies in kJ/mol, ±1.8 kJ/mol):

CC=C=CCN + hydrogen, [H][H] -> CC=C=CC + ammonia, N: ΔH -78.1 kJ/mol
  broken: C-N in CC=C=CCN 306.9, H-H in hydrogen, [H][H] 435.4
  formed: C-H in CC=C=CC 371.8, N-H in ammonia, N 448.6